Calculated positions (Å) and forces (eV/Å, ±0.009), a distorted molecule. Atoms in the order of the SMILES, hydrogens last

C[S@](=O)c1cccc(/C=C/CO)c1

Energy above the relaxed shape: 0.759 eV

| atom | x (Å) | y (Å) | z (Å) | Fx (eV/Å) | Fy (eV/Å) | Fz (eV/Å) |
| --- | --- | --- | --- | --- | --- | --- |
| C1 | 0.099 | 3.999 | -0.337 | -1.205 | -0.620 | -0.115 |
| S2 | 0.069 | 3.046 | 1.212 | -5.489 | 1.989 | -1.110 |
| O3 | 1.394 | 2.711 | 1.492 | 5.208 | -1.609 | 1.065 |
| C4 | -0.778 | 1.637 | 0.505 | 0.704 | -0.953 | -0.107 |
| C5 | -2.119 | 1.638 | 0.182 | -0.562 | 1.619 | 0.379 |
| C6 | -2.715 | 0.512 | -0.334 | -0.119 | -1.327 | -0.881 |
| C7 | -1.998 | -0.663 | -0.575 | 3.942 | 3.911 | 2.738 |
| C8 | -0.583 | -0.671 | -0.165 | -2.109 | -1.172 | -1.095 |
| C9 | 0.147 | -1.941 | -0.353 | 1.256 | 0.928 | 0.665 |
| C10 | 1.438 | -2.168 | -0.004 | -0.292 | 2.094 | 0.741 |
| C11 | 2.138 | -3.454 | -0.191 | -0.742 | 0.046 | -1.328 |
| O12 | 2.567 | -3.975 | 1.005 | 0.347 | -0.809 | 1.882 |
| C13 | -0.011 | 0.470 | 0.344 | -0.872 | 1.031 | 0.119 |
| H14 | -0.953 | 4.127 | -0.701 | 0.922 | 0.090 | 0.379 |
| H15 | 0.640 | 3.376 | -1.048 | 0.191 | 0.254 | -0.047 |
| H16 | 0.581 | 4.938 | -0.107 | 0.093 | 0.163 | -0.153 |
| H17 | -2.735 | 2.554 | 0.327 | 0.552 | -0.749 | -0.067 |
| H18 | -3.746 | 0.533 | -0.629 | -0.388 | 0.129 | 0.064 |
| H19 | -2.390 | -1.518 | -0.908 | -1.650 | -2.940 | -1.374 |
| H20 | -0.420 | -2.712 | -0.808 | -0.351 | -0.770 | -0.437 |
| H21 | 2.017 | -1.340 | 0.548 | -0.839 | -1.379 | -0.974 |
| H22 | 3.011 | -3.340 | -0.837 | 0.101 | 0.060 | 0.185 |
| H23 | 1.465 | -4.141 | -0.717 | -0.022 | -0.051 | -0.026 |
| H24 | 1.827 | -4.051 | 1.636 | 0.500 | 0.154 | -0.682 |
| H25 | 1.005 | 0.523 | 0.641 | 0.824 | -0.091 | 0.183 |

Bond to hydrogen, length, relaxed length, force on H away from its neighbour:
C1–H14 1.121 1.089 -0.978
C1–H15 1.089 1.088 -0.020
C1–H16 1.080 1.086 0.151
C5–H17 1.113 1.083 -0.930
C6–H18 1.073 1.081 0.358
C7–H19 0.998 1.082 3.626
C9–H20 1.060 1.085 0.936
C10–H21 1.151 1.084 -1.881
C11–H22 1.092 1.089 -0.022
C11–H23 1.096 1.095 0.058
O12–H24 0.975 0.960 -0.832
C13–H25 1.060 1.083 0.837